**Computed conformers of N[C@@H](C(=O)NC[C@@H]1CO1)c1cccs1 (gas phase, atoms numbered as in the SMILES, hydrogens last, ±0.4 kJ/mol)**

conformer: shape | relative energy (kJ/mol)
- 1: H15-N1-C2-C3 -176°; N1-C2-C3-O4 -155°; C2-C3-N5-C6 169°; C3-N5-C6-C7 -95°; N5-C6-C7-C8 25° | 0.00
- 2: H15-N1-C2-C3 38°; N1-C2-C3-O4 -35°; C2-C3-N5-C6 -178°; C3-N5-C6-C7 92°; N5-C6-C7-C8 145° | 5.15
- 3: H15-N1-C2-C3 72°; N1-C2-C3-O4 -159°; C2-C3-N5-C6 176°; C3-N5-C6-C7 120°; N5-C6-C7-C8 141° | 8.72
- 4: H15-N1-C2-C3 161°; N1-C2-C3-O4 -42°; C2-C3-N5-C6 -178°; C3-N5-C6-C7 95°; N5-C6-C7-C8 142° | 9.73
- 5: H15-N1-C2-C3 -167°; N1-C2-C3-O4 -161°; C2-C3-N5-C6 175°; C3-N5-C6-C7 83°; N5-C6-C7-C8 -95° | 10.69